Bonds broken and formed (computed, isolated molecules, 298.15 K, bond dissociation enthalpies in kJ/mol, machine-learned potential, ±3 kJ/mol):

O=[N+]([O-])c1ccncc1-c1ccccc1 + F -> O=[N+]([O-])c1ccncc1F + c1ccccc1: ΔH 82 kJ/mol
  broken: C-C in O=[N+]([O-])c1ccncc1-c1ccccc1 492, F-H in F 570
  formed: C-F in O=[N+]([O-])c1ccncc1F 509, C-H in c1ccccc1 471